# Computed enthalpies of isomers (gas phase, 298.15 K)

## C9H14O3 (±0.2 kcal/mol)

{"isomer": "CC(=O)O[C@H]1CCC[C@H]1C(C)=O", "enthalpy_above_the_lowest_of_these_kcal_per_mol": 0.5}
{"isomer": "CC(=O)O[C@H]1CCC[C@@H]1C(C)=O", "enthalpy_above_the_lowest_of_these_kcal_per_mol": 0.0}

## C10H10N4O2 (±0.7 kcal/mol)

{"isomer": "O=C(Oc1cncc2n[nH]nc12)C1CCC1", "enthalpy_above_the_lowest_of_these_kcal_per_mol": 14.5}
{"isomer": "CCn1nnc2c(OCO)c(C#N)ccc21", "enthalpy_above_the_lowest_of_these_kcal_per_mol": 0.0}

## C7H14OS (±0.19 kcal/mol)

{"isomer": "CC[C@H]1CO[C@H](SC)C1", "enthalpy_above_the_lowest_of_these_kcal_per_mol": 0.3}
{"isomer": "CC[C@H]1CO[C@@H](SC)C1", "enthalpy_above_the_lowest_of_these_kcal_per_mol": 0.0}

## C6H7F6N (±0.6 kcal/mol)

{"isomer": "CN(/C=C/C(F)(F)F)CC(F)(F)F", "enthalpy_above_the_lowest_of_these_kcal_per_mol": 18.0}
{"isomer": "FC(F)(F)[C@H]1CCN(C(F)(F)F)C1", "enthalpy_above_the_lowest_of_these_kcal_per_mol": 0.0}

## C8H7N3O2S (±0.2 kcal/mol)

{"isomer": "C#CCOc1nc(/C=C\\C=N/O)ns1", "enthalpy_above_the_lowest_of_these_kcal_per_mol": 2.8}
{"isomer": "C#CCOc1nc(/C=C\\C=N\\O)ns1", "enthalpy_above_the_lowest_of_these_kcal_per_mol": 1.5}
{"isomer": "C#CCOc1nc(/C=C/C=N\\O)ns1", "enthalpy_above_the_lowest_of_these_kcal_per_mol": 0.8}
{"isomer": "C#CCOc1nc(/C=C/C=N/O)ns1", "enthalpy_above_the_lowest_of_these_kcal_per_mol": 0.0}

## C10H19N (±0.2 kcal/mol)

{"isomer": "CN[C@H]1CC[C@@H]2CCC[C@@H]2C1", "enthalpy_above_the_lowest_of_these_kcal_per_mol": 0.7}
{"isomer": "CN[C@H]1CC[C@H]2CCC[C@@H]2C1", "enthalpy_above_the_lowest_of_these_kcal_per_mol": 0.6}
{"isomer": "CN[C@H]1CC[C@H]2CCC[C@H]2C1", "enthalpy_above_the_lowest_of_these_kcal_per_mol": 0.4}
{"isomer": "CN[C@H]1CC[C@@H]2CCC[C@H]2C1", "enthalpy_above_the_lowest_of_these_kcal_per_mol": 0.0}

## C6H8FN2P (±0.5 kcal/mol)

{"isomer": "C[P@](CF)c1cccnn1", "enthalpy_above_the_lowest_of_these_kcal_per_mol": 10.1}
{"isomer": "CP(C)c1ccnnc1F", "enthalpy_above_the_lowest_of_these_kcal_per_mol": 0.0}

## C11H14O2S (±0.2 kcal/mol)

{"isomer": "COc1ccc(/C=C(/C)[S@](C)=O)cc1", "enthalpy_above_the_lowest_of_these_kcal_per_mol": 3.0}
{"isomer": "COc1ccc(/C=C(\\C)[S@](C)=O)cc1", "enthalpy_above_the_lowest_of_these_kcal_per_mol": 0.0}